## Bonds broken and formed, computed (isolated molecules, 298.15 K, bond dissociation enthalpies in kJ/mol, ±2 kJ/mol)

CC(=O)CC[N+](=O)[O-] + ClCl (chlorine) -> O=[N+]([O-])CCl + CC(=O)CCl
Broken: C-C in CC(=O)CC[N+](=O)[O-] 358.8, Cl-Cl in ClCl (chlorine) 242.0
Formed: C-Cl in O=[N+]([O-])CCl 322.9, C-Cl in CC(=O)CCl 318.9
ΔH = 600.8 - 641.8 = -41.0 kJ/mol